**Computed torsional profiles (isolated molecules, the rest relaxed at each angle, atoms numbered as in the SMILES, hydrogens last, from a machine-learned potential, ±0.1 kcal/mol)**

CS(=O)(=O)c1ccc(-c2ccc(C#N)cc2)[nH]1:

C1-S2-C5-C6 angle (degrees)  relative energy (kcal/mol)
-120                         1.9
-60                          0.5
0                            4.1
60                           0.5
120                          1.9
180                          8.1

C[Si](C)(C)[C@@H](Cl)c1ccccc1:

C1-Si2-C5-Cl6 angle (degrees)  relative energy (kcal/mol)
-120                           3.3
-60                            0.0
0                              3.3
60                             0.0
120                            3.3
180                            0.0